Tautomers, calculated (isolated molecules, 298.15 K, machine-learned potential, ±2 kJ/mol):

{"tautomer_a": "C=CN=C(O)NS(C)(=O)=O", "tautomer_b": "C=CNC(=O)NS(C)(=O)=O", "delta_h_a_to_b_kj_per_mol": -69, "delta_g_a_to_b_kj_per_mol": -70, "b_at_equilibrium": ">99"}
{"tautomer_a": "C=CNC(O)=NS(C)(=O)=O", "tautomer_b": "C=CNC(=O)NS(C)(=O)=O", "delta_h_a_to_b_kj_per_mol": -22, "delta_g_a_to_b_kj_per_mol": -24, "b_at_equilibrium": ">99"}
{"tautomer_a": "CC=NC(O)=NS(C)(=O)=O", "tautomer_b": "C=CNC(=O)NS(C)(=O)=O", "delta_h_a_to_b_kj_per_mol": -40, "delta_g_a_to_b_kj_per_mol": -40, "b_at_equilibrium": ">99"}
{"tautomer_a": "CC=NC(=O)NS(C)(=O)=O", "tautomer_b": "C=CNC(=O)NS(C)(=O)=O", "delta_h_a_to_b_kj_per_mol": -15, "delta_g_a_to_b_kj_per_mol": -13, "b_at_equilibrium": ">99"}
{"tautomer_a": "COC(=O)c1cnc(-c2ccccc2)[nH]1", "tautomer_b": "COC(=O)c1c[nH]c(-c2ccccc2)n1", "delta_h_a_to_b_kj_per_mol": 12, "delta_g_a_to_b_kj_per_mol": 12, "b_at_equilibrium": "<1"}
{"tautomer_a": "COC(O)=C1C=NC(c2ccccc2)=N1", "tautomer_b": "COC(=O)c1c[nH]c(-c2ccccc2)n1", "delta_h_a_to_b_kj_per_mol": -92, "delta_g_a_to_b_kj_per_mol": -93, "b_at_equilibrium": ">99"}
{"tautomer_a": "COC(=O)C1C=NC(c2ccccc2)=N1", "tautomer_b": "COC(=O)c1c[nH]c(-c2ccccc2)n1", "delta_h_a_to_b_kj_per_mol": -84, "delta_g_a_to_b_kj_per_mol": -84, "b_at_equilibrium": ">99"}
{"tautomer_a": "C=CN1CCC(=C(O)O)CC1", "tautomer_b": "C=CN1CCC(C(=O)O)CC1", "delta_h_a_to_b_kj_per_mol": -108, "delta_g_a_to_b_kj_per_mol": -105, "b_at_equilibrium": ">99"}